Computed effects of one substituent (gas phase, 298.15 K, from a machine-learned potential, ±2 kJ/mol)

**Bond dissociation enthalpy**

substituent	molecule	product	bond dissociation enthalpy (kJ/mol)
tert-butyl	CCNC(=O)OCC(C)(C)C	CC[N]C(=O)OCC(C)(C)C + [H]	448.2
amino	CCNC(=O)OCN	CC[N]C(=O)OCN + [H]	448.2
ethyl	CCCOC(=O)NCC	CCCOC(=O)[N]CC + [H]	448.6
methyl	CCNC(=O)OCC	CC[N]C(=O)OCC + [H]	448.9
vinyl	C=CCOC(=O)NCC	C=CCOC(=O)[N]CC + [H]	449.2
H	CCNC(=O)OC	CC[N]C(=O)OC + [H]	449.3
carboxy	CCNC(=O)OCC(=O)O	CC[N]C(=O)OCC(=O)O + [H]	449.3
benzyl	CCNC(=O)OCCc1ccccc1	CC[N]C(=O)OCCc1ccccc1 + [H]	449.5
formyl	CCNC(=O)OCC=O	CC[N]C(=O)OCC=O + [H]	450.8
aminomethyl	CCNC(=O)OCCN	CC[N]C(=O)OCCN + [H]	451.2
isopropyl	CCNC(=O)OCC(C)C	CC[N]C(=O)OCC(C)C + [H]	452.3
hydroxymethyl	CCNC(=O)OCCO	CC[N]C(=O)OCCO + [H]	453.6
chloro	CCNC(=O)OCCl	CC[N]C(=O)OCCl + [H]	454.1
methoxy	CCNC(=O)OCOC	CC[N]C(=O)OCOC + [H]	454.4
mercapto	CCNC(=O)OCS	CC[N]C(=O)OCS + [H]	456.2
nitro	CCNC(=O)OC[N+](=O)[O-]	CC[N]C(=O)OC[N+](=O)[O-] + [H]	456.9
phenyl	CCNC(=O)OCc1ccccc1	CC[N]C(=O)OCc1ccccc1 + [H]	457.3
hydroxy	CCNC(=O)OCO	CC[N]C(=O)OCO + [H]	458.0
cyano	CCNC(=O)OCC#N	CC[N]C(=O)OCC#N + [H]	458.0
fluoro	CCNC(=O)OCF	CC[N]C(=O)OCF + [H]	458.7

**Deprotonation enthalpy**

substituent	molecule	product	deprotonation enthalpy (kJ/mol)
cyano	CCNC(=O)C(N)C#N	CCNC(=O)C([NH-])C#N	1517.6
trifluoromethyl	CCNC(=O)C(N)C(F)(F)F	CCNC(=O)C([NH-])C(F)(F)F	1535.5
acetamido	CCNC(=O)C(N)NC(C)=O	CCNC(=O)C([NH-])NC(C)=O	1555.9
methoxy	CCNC(=O)C(N)OC	CCNC(=O)C([NH-])OC	1558.7
formyl	CCNC(=O)C(N)C=O	CCNC(=O)C([NH-])C=O	1559.2
ethynyl	C#CC(N)C(=O)NCC	C#CC([NH-])C(=O)NCC	1561.0
methoxycarbonyl	CCNC(=O)C(N)C(=O)OC	CCNC(=O)C([NH-])C(=O)OC	1562.1
4-methoxyphenyl	CCNC(=O)C(N)c1ccc(OC)cc1	CCNC(=O)C([NH-])c1ccc(OC)cc1	1565.1
phenyl	CCNC(=O)C(N)c1ccccc1	CCNC(=O)C([NH-])c1ccccc1	1565.8
benzyl	CCNC(=O)C(N)Cc1ccccc1	CCNC(=O)C([NH-])Cc1ccccc1	1571.4
vinyl	C=CC(N)C(=O)NCC	C=CC([NH-])C(=O)NCC	1573.5
cyclopropyl	CCNC(=O)C(N)C1CC1	CCNC(=O)C([NH-])C1CC1	1573.7
hydroxy	CCNC(=O)C(N)O	CCNC(=O)C([NH-])O	1574.3
isopropyl	CCNC(=O)C(N)C(C)C	CCNC(=O)C([NH-])C(C)C	1575.4
amino	CCNC(=O)C(N)N	CCNC(=O)C([NH-])N	1575.5
aminomethyl	CCNC(=O)C(N)CN	CCNC(=O)C([NH-])CN	1580.7
ethyl	CCNC(=O)C(N)CC	CCNC(=O)C([NH-])CC	1580.8
dimethylamino	CCNC(=O)C(N)N(C)C	CCNC(=O)C([NH-])N(C)C	1580.9
methyl	CCNC(=O)C(C)N	CCNC(=O)C(C)[NH-]	1588.5
H	CCNC(=O)CN	CCNC(=O)C[NH-]	1591.1

**Imine formation with methylamine with CN**

substituent	molecule	product	reaction enthalpy (kJ/mol)
nitro	CC(C=O)C[N+](=O)[O-]	CN=CC(C)C[N+](=O)[O-] + O	-26.9
hydroxy	CC(C=O)CO	CN=CC(C)CO + O	-26.6
hydroxymethyl	CC(C=O)CCO	CN=CC(C)CCO + O	-26.4
fluoro	CC(C=O)CF	CN=CC(C)CF + O	-24.6
bromo	CC(C=O)CBr	CN=CC(C)CBr + O	-24.2
methylthio	CSCC(C)C=O	CN=CC(C)CSC + O	-23.5
cyanomethyl	CC(C=O)CCC#N	CN=CC(C)CCC#N + O	-23.4
4-cyanophenyl	CC(C=O)Cc1ccc(C#N)cc1	CN=CC(C)Cc1ccc(C#N)cc1 + O	-22.5
carboxymethyl	CC(C=O)CCC(=O)O	CN=CC(C)CCC(=O)O + O	-21.9
silyl	CC(C=O)C[SiH3]	CN=CC(C)C[SiH3] + O	-20.4
H	CC(C)C=O	CN=CC(C)C + O	-19.5
carbamoyl	CC(C=O)CC(N)=O	CN=CC(C)CC(N)=O + O	-19.1
vinyl	C=CCC(C)C=O	C=CCC(C)C=NC + O	-18.9
methoxymethyl	COCCC(C)C=O	CN=CC(C)CCOC + O	-17.7
fluoromethyl	CC(C=O)CCF	CN=CC(C)CCF + O	-16.8